Calculated reaction thermochemistry (gas phase, 298.15 K, from a machine-learned potential, ±2 kJ/mol)

reaction	ΔH (kJ/mol)	ΔG (kJ/mol)
N#Cc1nc(Cl)c[nH]1 + water, O -> NC(=O)c1nc(Cl)c[nH]1	-119	-72